## Electron affinities of radicals (computed, gas phase, 298.15 K, ±2 kJ/mol)

radical: anion | electron affinity (kJ/mol)
CC([O])C[N+](=O)[O-]: CC([O-])C[N+](=O)[O-] | 264
[CH2]C(=O)NC1CCC(c2ccc(N)cc2)C1: [CH2-]C(=O)NC1CCC(c2ccc(N)cc2)C1 | 165
CC(=O)[N]C1CCC(c2ccc(N)cc2)C1: CC(=O)[N-]C1CCC(c2ccc(N)cc2)C1 | 274
CC(=O)NC1CCC(c2ccc([NH])cc2)C1: CC(=O)NC1CCC(c2ccc([NH-])cc2)C1 | 188
[CH2]S(=O)(=O)c1cccc(C(F)(F)F)c1: [CH2-]S(=O)(=O)c1cccc(C(F)(F)F)c1 | 257
O=C[CH]NC(=O)NCCc1ccccc1: O=C[CH-]NC(=O)NCCc1ccccc1 | 203
O=CC[N]C(=O)NCCc1ccccc1: O=CC[N-]C(=O)NCCc1ccccc1 | 290
O=CCNC(=O)[N]CCc1ccccc1: O=CCNC(=O)[N-]CCc1ccccc1 | 278
O=C1[N]C(c2ccco2)C1c1ccncc1: O=C1[N-]C(c2ccco2)C1c1ccncc1 | 332
O=C1NC(c2ccco2)[C]1c1ccncc1: O=C1NC(c2ccco2)[C-]1c1ccncc1 | 248
[C]#CCOC(=O)C(N)c1ccccc1: [C-]#CCOC(=O)C(N)c1ccccc1 | 333
C#CCOC(=O)[C](N)c1ccccc1: C#CCOC(=O)[C-](N)c1ccccc1 | 154
C#CCOC(=O)C([NH])c1ccccc1: C#CCOC(=O)C([NH-])c1ccccc1 | 152
CC(C)C1=CC=C(F)[N]1: CC(C)c1ccc(F)[n-]1 | 208
C[Si](C)(C)C(=N[O])c1cocn1: C[Si](C)(C)C(=N[O-])c1cocn1 | 202
CCCC(C)(C)C1CC(C)[N]CO1: CCCC(C)(C)C1CC(C)[N-]CO1 | 136
C=CC1CCN([O])CC1: C=CC1CCN([O-])CC1 | 63
C[N]c1cnncc1O: C[N-]c1cnncc1O | 244
CNc1cnncc1[O]: CNc1cnncc1[O-] | 260
C[Si](C)(C)C(OC1=N[N]N=N1)Oc1ncc(CCCO)o1: C[Si](C)(C)C(Oc1nn[n-]n1)Oc1ncc(CCCO)o1 | 407
C[Si](C)(C)C(Oc1nn[nH]n1)Oc1ncc(CCC[O])o1: C[Si](C)(C)C(Oc1nn[nH]n1)Oc1ncc(CCC[O-])o1 | 244